Relaxed molecules, calculated positions (Å). Atoms in the order of the SMILES, hydrogens last

atom,x (Å),y (Å),z (Å)
C1,-0.70,0.86,0.31
C2,0.21,-0.27,-0.09
C3,0.13,-0.95,-1.32
N4,0.01,-1.48,-2.35
N5,1.16,-0.65,0.73
N6,1.97,-0.96,1.46
H7,-0.43,1.22,1.30
H8,-0.61,1.69,-0.39
H9,-1.74,0.53,0.34

SMILES: CC(C#N)=[N+]=[N-]

atom,x (Å),y (Å),z (Å)
C1,-2.77,0.35,-1.82
N2,-1.52,-0.28,-1.44
C3,-1.01,-0.05,-0.29
C4,-1.59,0.89,0.74
C5,-0.79,2.19,0.82
N6,-0.82,2.87,-0.47
C7,0.28,-0.73,0.03
C8,0.98,-1.38,-1.00
C9,2.17,-2.03,-0.74
C10,2.69,-2.06,0.56
C11,3.92,-2.74,0.83
N12,4.92,-3.28,1.06
C13,2.00,-1.42,1.59
C14,0.81,-0.76,1.32
H15,-2.97,0.10,-2.86
H16,-3.59,-0.02,-1.21
H17,-2.72,1.44,-1.72
H18,-1.60,0.41,1.72
H19,-2.62,1.13,0.49
H20,0.22,1.99,1.18
H21,-1.27,2.84,1.56
H22,-0.39,3.79,-0.40
H23,-0.28,2.35,-1.15
H24,0.57,-1.35,-2.00
H25,2.71,-2.53,-1.54
H26,2.40,-1.44,2.59
H27,0.29,-0.28,2.13

SMILES: C/N=C(\CCN)c1ccc(C#N)cc1